## Enthalpies of isomers, calculated (isolated molecules, 298.15 K)

### C7H12BNO2 (±2 kJ/mol)

isomer,ΔH relative to the lowest isomer listed (kJ/mol)
OB(O)/N=C/C=C/C1CCC1,0.0
OB(O)C#C[C@H]1CCCCN1,34.0

### C11H13NO (±1 kJ/mol)

isomer,ΔH relative to the lowest isomer listed (kJ/mol)
Nc1ccc([C@H]2CC[C@@H]2C=O)cc1,0.0
Nc1ccc([C@H]2CC[C@H]2C=O)cc1,2.2